Calculated reaction energies (gas phase, 298.15 K, from a machine-learned potential, ±0.04 eV)

| reaction | type | heat of reaction (eV) | ΔG (eV) |
| --- | --- | --- | --- |
| COC(=O)COc1cccc(CO)c1 + nitric acid (O[N+](=O)[O-]) → COC(=O)COc1cccc(CO)c1[N+](=O)[O-] + water (O) | nitration of the aromatic ring with nitric acid | -1.098 | -0.999 |
| COC(=O)COc1cccc(CO)c1 + water (O) → methanol (CO) + O=C(O)COc1cccc(CO)c1 | hydrolysis of the C(=O)-O bond | 0.228 | 0.168 |
| COC(=O)COc1cccc(F)c1 + methane (C) → CCOc1cccc(F)c1 + methyl formate (COC=O) | exchange of groups with methane | 0.194 | 0.083 |
| COC(=O)COc1cccc(F)c1 + chlorine (ClCl) → COC(=O)COc1cc(F)cc(Cl)c1 + hydrogen chloride (Cl) | chlorination of the aromatic ring | -1.232 | -1.203 |
| COC(=O)COc1cccc(N(C)C)c1 + nitric acid (O[N+](=O)[O-]) → COC(=O)COc1cc(N(C)C)cc([N+](=O)[O-])c1 + water (O) | nitration of the aromatic ring with nitric acid | -1.380 | -1.321 |
| COC(=O)COc1cccc(N(C)C)c1 + water (O) → CN(C)c1cccc(OCC(=O)O)c1 + methanol (CO) | hydrolysis of the C(=O)-O bond | 0.225 | 0.153 |